Conformers of CC(=O)N/C(=C\c1cccc(CCOC(=O)O)c1CO)[P@](C)CO, calculated (gas phase, atoms numbered as in the SMILES, hydrogens last, ±0.1 kcal/mol)

conformer: shape, relative energy (kcal/mol)
1: C1-C2-N4-C5 179°; C2-N4-C5-C6 155°; C5-C6-C7-C8 122°; C10-C11-C12-C13 -94°; C11-C12-C13-O14 57°; hydrogen bond N4-H···O16 2.24 Å, 0.00
2: C1-C2-N4-C5 176°; C2-N4-C5-C6 -177°; C5-C6-C7-C8 56°; C10-C11-C12-C13 84°; C11-C12-C13-O14 -177°; hydrogen bond O24-H···O3 1.99 Å, 0.42
3: C1-C2-N4-C5 177°; C2-N4-C5-C6 167°; C5-C6-C7-C8 -117°; C10-C11-C12-C13 -78°; C11-C12-C13-O14 -65°; hydrogen bond N4-H···O20 2.12 Å, 0.80
4: C1-C2-N4-C5 -175°; C2-N4-C5-C6 171°; C5-C6-C7-C8 -59°; C10-C11-C12-C13 -87°; C11-C12-C13-O14 -65°, 1.25
5: C1-C2-N4-C5 177°; C2-N4-C5-C6 171°; C5-C6-C7-C8 -55°; C10-C11-C12-C13 -65°; C11-C12-C13-O14 -58°; hydrogen bond O24-H···O3 1.95 Å, 1.31